**Reaction energies, calculated (gas phase, 298.15 K, ±3 kJ/mol)**

| reaction | ΔH (kJ/mol) | Gibbs energy of reaction (kJ/mol) |
| --- | --- | --- |
| CN(Cc1ccccc1)C(=O)CF + O → CNCc1ccccc1 + O=C(O)CF | 32 | 25 |